Reaction enthalpies from bond strengths (calculated, isolated molecules, 298.15 K, bond dissociation enthalpies in kJ/mol, ±1.9 kJ/mol)

CC(Br)CCCN + C -> CBr + CCCCCN: ΔH 34 kJ/mol
  broken: Br-C in CC(Br)CCCN 303, C-H in C 438
  formed: Br-C in CBr 294, C-H in CCCCCN 413